Reaction enthalpies from bond strengths, computed (isolated molecules, 298.15 K, bond dissociation enthalpies in kJ/mol, ±2 kJ/mol)

COC(=O)CC#CCC1CC1 + S → SCC1CC1 + C#CCC(=O)OC; broken C-C in COC(=O)CC#CCC1CC1 515, S-H in S 380; formed C-S in SCC1CC1 303, C-H in C#CCC(=O)OC 560; ΔH 895 - 863 = 32 kJ/mol